# Bond dissociation enthalpy by substituent, computed (gas phase, 298.15 K, ±0.5 kcal/mol)

substituent: molecule; product; bond dissociation enthalpy (kcal/mol)
phenyl: C=Cc1nc(-c2ccccc2)c[nH]1; C=Cc1nc(-c2ccccc2)[c][nH]1 + [H]; 119.6
ethyl: C=Cc1nc(CC)c[nH]1; C=Cc1nc(CC)[c][nH]1 + [H]; 120.0
cyclopropyl: C=Cc1nc(C2CC2)c[nH]1; C=Cc1nc(C2CC2)[c][nH]1 + [H]; 120.3
acetyl: C=Cc1nc(C(C)=O)c[nH]1; C=Cc1nc(C(C)=O)[c][nH]1 + [H]; 121.4
methoxycarbonyl: C=Cc1nc(C(=O)OC)c[nH]1; C=Cc1nc(C(=O)OC)[c][nH]1 + [H]; 121.4

propynyl: CC#CCNC(=O)CF; [CH2]C#CC + [NH]C(=O)CF; 86.8
acetamido: CC(=O)NCNC(=O)CF; [CH2]NC(C)=O + [NH]C(=O)CF; 97.4
carbamoyl: NC(=O)CNC(=O)CF; [CH2]C(N)=O + [NH]C(=O)CF; 98.0
methoxy: COCNC(=O)CF; [CH2]OC + [NH]C(=O)CF; 100.3
tert-butyl: CC(C)(C)CNC(=O)CF; [CH2]C(C)(C)C + [NH]C(=O)CF; 101.9